## Computed conformers (gas phase, atoms numbered as in the SMILES, hydrogens last, ±0.4 kJ/mol)

### C[C@H](Cl)CCP(C)C

conformer	shape	ΔE (kJ/mol)
1	C1-C2-C4-C5 -175°; C2-C4-C5-P6 175°; C4-C5-P6-C7 75°	0.00
2	C1-C2-C4-C5 -174°; C2-C4-C5-P6 67°; C4-C5-P6-C7 79°	0.51
3	C1-C2-C4-C5 -65°; C2-C4-C5-P6 -172°; C4-C5-P6-C7 -74°	2.92
4	C1-C2-C4-C5 60°; C2-C4-C5-P6 179°; C4-C5-P6-C7 178°	3.41
5	C1-C2-C4-C5 -64°; C2-C4-C5-P6 -64°; C4-C5-P6-C7 94°	6.86

### C[Si](C)(C)NC(=S)NC(N)=O

conformer	shape	ΔE (kJ/mol)
1	C1-Si2-N5-C6 179°; Si2-N5-C6-S7 0°; N5-C6-N8-C9 0°; C6-N8-C9-N10 -179°; N8-C9-N10-H23 -169°; hydrogen bond N5-H···O11 1.85 Å	0.00
2	C1-Si2-N5-C6 -180°; Si2-N5-C6-S7 -2°; N5-C6-N8-C9 -179°; C6-N8-C9-N10 -1°; N8-C9-N10-H23 180°	12.55
3	C1-Si2-N5-C6 -55°; Si2-N5-C6-S7 164°; N5-C6-N8-C9 175°; C6-N8-C9-N10 -1°; N8-C9-N10-H23 6°	16.97
4	C1-Si2-N5-C6 62°; Si2-N5-C6-S7 1°; N5-C6-N8-C9 14°; C6-N8-C9-N10 14°; N8-C9-N10-H23 170°	26.08

### [N-]=[N+]=C[C@H]1CO1

conformer	shape	ΔE (kJ/mol)
1	N2-C3-C4-C5 179°	0.00
2	N2-C3-C4-C5 2°	0.09

### C[C@H]([C@H]1CCCCS1)[C@]1(P(C)C)CCCO[C@@H]1OCc1cnn[nH]1

conformer	shape	ΔE (kJ/mol)
1	C1-C2-C3-C4 -47°; C1-C2-C9-P10 -171°; C2-C9-P10-C11 -83°; O16-C17-O18-C19 67°; C17-O18-C19-C20 -180°	0.00
2	C1-C2-C3-C4 -33°; C1-C2-C9-P10 88°; C2-C9-P10-C11 -88°; O16-C17-O18-C19 72°; C17-O18-C19-C20 94°	3.39
3	C1-C2-C3-C4 -25°; C1-C2-C9-P10 -64°; C2-C9-P10-C11 82°; O16-C17-O18-C19 74°; C17-O18-C19-C20 -92°; hydrogen bond N24-H···O16 2.16 Å	8.09
4	C1-C2-C3-C4 -43°; C1-C2-C9-P10 -168°; C2-C9-P10-C11 -85°; O16-C17-O18-C19 85°; C17-O18-C19-C20 -62°	11.69
5	C1-C2-C3-C4 26°; C1-C2-C9-P10 -89°; C2-C9-P10-C11 143°; O16-C17-O18-C19 63°; C17-O18-C19-C20 178°	16.90

### C[C@H]([C@@H]1CCCCS1)[C@]1(P(C)C)CCCO[C@H]1OCc1cnn[nH]1

conformer	shape	ΔE (kJ/mol)
1	C1-C2-C3-C4 74°; C1-C2-C9-P10 -173°; C2-C9-P10-C11 142°; O16-C17-O18-C19 -54°; C17-O18-C19-C20 -48°	0.00
2	C1-C2-C3-C4 76°; C1-C2-C9-P10 -172°; C2-C9-P10-C11 142°; O16-C17-O18-C19 -69°; C17-O18-C19-C20 176°	3.44
3	C1-C2-C3-C4 130°; C1-C2-C9-P10 50°; C2-C9-P10-C11 153°; O16-C17-O18-C19 -65°; C17-O18-C19-C20 180°; C2 on C3 equatorial; C2 on C9 equatorial; P10 on C9 axial; O18 on C17 equatorial	6.36
4	C1-C2-C3-C4 57°; C1-C2-C9-P10 -72°; C2-C9-P10-C11 -89°; O16-C17-O18-C19 -70°; C17-O18-C19-C20 -179°	13.28

### Nc1cccc(N)c1CO

conformer	shape	ΔE (kJ/mol)
1	H11-N1-C2-C3 143°; C5-C6-N7-H16 -143°; C6-C8-C9-O10 -110°; C8-C9-O10-H20 -177°; hydrogen bond N1-H···O10 2.27 Å	0.00
2	H11-N1-C2-C3 19°; C5-C6-N7-H16 -19°; C6-C8-C9-O10 -90°; C8-C9-O10-H20 0°	1.52
3	H11-N1-C2-C3 -15°; C5-C6-N7-H16 -143°; C6-C8-C9-O10 120°; C8-C9-O10-H20 -179°; hydrogen bond N1-H···O10 2.11 Å	4.38
4	H11-N1-C2-C3 179°; C5-C6-N7-H16 -15°; C6-C8-C9-O10 125°; C8-C9-O10-H20 -46°; hydrogen bond N1-H···O10 2.20 Å	4.74